# Electron affinities of radicals (calculated, isolated molecules, 298.15 K, ±0.02 eV)

| radical | anion | electron affinity (eV) |
| --- | --- | --- |
| CC(C)COCO[CH]S(C)(=O)=O | CC(C)COCO[CH-]S(C)(=O)=O | 1.909 |
| [CH2]C(=O)c1[nH]ccc1C | [CH2-]C(=O)c1[nH]ccc1C | 2.059 |
| [CH2]S(=O)(=O)COCOCC(C)C | [CH2-]S(=O)(=O)COCOCC(C)C | 2.386 |
| COc1ccc2c(c1)[N]C=C2[N+](=O)[O-] | COc1ccc2c([N+](=O)[O-])c[n-]c2c1 | 3.339 |